Proton affinities (calculated, gas phase, 298.15 K, machine-learned potential, ±0.02 eV)

**CC(Cl)NC(=O)c1ccccc1**

ion formed	atom	proton affinity (eV)
CC(Cl)NC(=[OH+])c1ccccc1	O	9.216

**NCC(CCF)Oc1ccccc1**

ion formed	atom	proton affinity (eV)
[NH3+]CC(CCF)Oc1ccccc1	N	9.886

**CC(C)CC(=O)c1cccc(C=O)c1**

ion formed	atom	proton affinity (eV)
CC(C)CC(=[OH+])c1cccc(C=O)c1	O	8.866
CC(C)CC(=O)c1cccc(C=[OH+])c1	O	8.589

**CC(C)(C)CC=CCC#N**

ion formed	atom	proton affinity (eV)
CC(C)(C)CC=CCC#[NH+]	N	8.324

**C#CC1CCCCC1C(N)=O**

ion formed	atom	proton affinity (eV)
C#CC1CCCCC1C(N)=[OH+]	O	9.455

**C=CC(O)OC#N**

ion formed	atom	proton affinity (eV)
C=CC([OH2+])OC#N	O	7.264

**NCC=NCCc1ccccc1**

ion formed	atom	proton affinity (eV)
NCC=[NH+]CCc1ccccc1	N	10.231
[NH3+]CC=NCCc1ccccc1	N	9.897

**O=CC1CCC(C(F)(F)F)C1**

ion formed	atom	proton affinity (eV)
[OH+]=CC1CCC(C(F)(F)F)C1	O	8.219

**CC(=O)OCC(C)(C)S(C)(=O)=O**

ion formed	atom	proton affinity (eV)
CC(=O)OCC(C)(C)S(C)(=O)=[OH+]	O	9.056
CC(=[OH+])OCC(C)(C)S(C)(=O)=O	O	8.829

**CN(C)C=CC(O)c1cccs1**

ion formed	atom	proton affinity (eV)
C[NH+](C)C=CC(O)c1cccs1	N	10.076

**CC(C)C1CC(S)C(=O)O1**

ion formed	atom	proton affinity (eV)
CC(C)C1CC(S)C(=[OH+])O1	O	8.772
CC(C)C1CC([SH2+])C(=O)O1	S	8.142
CC(C)C1CC(S)C(=O)[OH+]1	O	7.999